Calculated tautomeric equilibria (gas phase, 298.15 K, ±0.4 kcal/mol):

tautomer A,tautomer B,ΔH (A to B) (kcal/mol),ΔG (A to B) (kcal/mol)
O=CC1C=CC=CC=C1,O=CC1=CC=CCC=C1,-5.4,-5.1
O=CC1C=CC=CC=C1,OC=C1C=CC=CC=C1,3.5,3.2